Geometry of C#CC/C(=C\C=C)C(=O)Cc1ccccc1, C15H14O, calculated (isolated molecules, Å, at the energy minimum)

30
C15H14O
C -2.342 -2.377 -2.070
C -2.528 -1.860 -0.997
C -2.737 -1.210 0.297
C -1.602 -0.281 0.663
C -1.412 0.912 0.063
C -2.238 1.453 -0.997
C -1.998 2.653 -1.542
C -0.673 -0.770 1.714
O -0.854 -1.854 2.240
C 0.532 0.067 2.109
C 1.620 0.009 1.062
C 2.020 -1.219 0.532
C 3.028 -1.278 -0.423
C 3.651 -0.113 -0.859
C 3.258 1.112 -0.336
C 2.247 1.171 0.618
H -2.177 -2.843 -3.009
H -2.816 -1.972 1.071
H -3.678 -0.660 0.275
H -0.571 1.525 0.362
H -3.058 0.851 -1.366
H -1.172 3.264 -1.201
H -2.614 3.044 -2.338
H 0.891 -0.351 3.049
H 0.243 1.102 2.288
H 1.537 -2.127 0.867
H 3.326 -2.236 -0.826
H 4.435 -0.162 -1.601
H 3.737 2.023 -0.668
H 1.946 2.128 1.025

Rotational constants (GHz): 0.671, 0.371, 0.331